Calculated electron affinities of radicals (gas phase, 298.15 K, from a machine-learned potential, ±0.4 kcal/mol)

{"radical": "O=C[CH]CC1CO1", "anion": "O=C[CH-]CC1CO1", "electron_affinity_kcal_per_mol": 44.3}
{"radical": "O=C[CH]CC=O", "anion": "O=C[CH-]CC=O", "electron_affinity_kcal_per_mol": 51.8}